**Calculated bonds broken and formed (isolated molecules, 298.15 K, bond dissociation enthalpies in kJ/mol, machine-learned potential, ±2 kJ/mol)**

COC(=O)CC(=O)SCS(C)=O + F → CS(=O)CF + COC(=O)CC(=O)S; broken C-S in COC(=O)CC(=O)SCS(C)=O 323, F-H in F 570; formed C-F in CS(=O)CF 451, S-H in COC(=O)CC(=O)S 368; ΔH 893 - 819 = 74 kJ/mol

CC(=O)C(CO)OP(=O)(O)O + Cl → CCl + O=CC(CO)OP(=O)(O)O; broken C-C in CC(=O)C(CO)OP(=O)(O)O 378, Cl-H in Cl 431; formed C-Cl in CCl 350, C-H in O=CC(CO)OP(=O)(O)O 390; ΔH 809 - 740 = 69 kJ/mol